# Conformers (computed, isolated molecules, atoms numbered as in the SMILES, hydrogens last, from a machine-learned potential, ±0.4 kJ/mol)

## N#Cc1ccc(-c2cccc(/C=C\S)c2)cc1

| conformer | shape | relative energy (kJ/mol) |
| --- | --- | --- |
| 1 | C5-C6-C7-C8 -36°; C10-C11-C12-C13 -151°; C12-C13-S14-H25 167° | 0.00 |
| 2 | C5-C6-C7-C8 -39°; C10-C11-C12-C13 -27°; C12-C13-S14-H25 -172° | 2.28 |
| 3 | C5-C6-C7-C8 -38°; C10-C11-C12-C13 27°; C12-C13-S14-H25 170° | 2.39 |
| 4 | C5-C6-C7-C8 35°; C10-C11-C12-C13 135°; C12-C13-S14-H25 -9° | 2.96 |
| 5 | C5-C6-C7-C8 37°; C10-C11-C12-C13 -46°; C12-C13-S14-H25 -8° | 4.08 |

## N#Cc1ccc(/C=C\c2cccc(C#N)c2)cc1

| conformer | shape | relative energy (kJ/mol) |
| --- | --- | --- |
| 1 | C5-C6-C7-C8 -41°; C7-C8-C9-C10 -42° | 0.00 |
| 2 | C5-C6-C7-C8 142°; C7-C8-C9-C10 141° | 0.64 |

## N#Cc1ccc(/C=C\c2cccc(C=O)c2)cc1

| conformer | shape | relative energy (kJ/mol) |
| --- | --- | --- |
| 1 | C5-C6-C7-C8 -40°; C7-C8-C9-C10 -41°; C12-C13-C14-O15 -179° | 0.00 |
| 2 | C5-C6-C7-C8 -142°; C7-C8-C9-C10 -142°; C12-C13-C14-O15 1° | 0.29 |
| 3 | C5-C6-C7-C8 -41°; C7-C8-C9-C10 143°; C12-C13-C14-O15 -179° | 1.20 |

## N#Cc1ccc(/C=C\c2cccc(F)c2)cc1

| conformer | shape | relative energy (kJ/mol) |
| --- | --- | --- |
| 1 | C5-C6-C7-C8 143°; C7-C8-C9-C10 -42° | 0.00 |
| 2 | C5-C6-C7-C8 142°; C7-C8-C9-C10 142° | 0.18 |

## N#Cc1ccc(/C=C/c2cccc([SiH3])c2)cc1

| conformer | shape | relative energy (kJ/mol) |
| --- | --- | --- |
| 1 | C5-C6-C7-C8 -3°; C7-C8-C9-C10 5° | 0.00 |
| 2 | C5-C6-C7-C8 12°; C7-C8-C9-C10 -169° | 0.06 |

## N#Cc1ccc(/C=C\c2cccc([SiH3])c2)cc1

| conformer | shape | relative energy (kJ/mol) |
| --- | --- | --- |
| 1 | C5-C6-C7-C8 -142°; C7-C8-C9-C10 -140° | 0.00 |
| 2 | C5-C6-C7-C8 -142°; C7-C8-C9-C10 -142° | 0.04 |
| 3 | C5-C6-C7-C8 144°; C7-C8-C9-C10 -43° | 0.67 |
| 4 | C5-C6-C7-C8 145°; C7-C8-C9-C10 -44° | 0.82 |